**Tautomeric equilibria (computed, isolated molecules, 298.15 K, ±3 kJ/mol)**

tautomer A	tautomer B	ΔH (A to B) (kJ/mol)	ΔG (A to B) (kJ/mol)
CC(=O)Oc1ccc2cccc(Br)c2c1	C=C(O)Oc1ccc2cccc(Br)c2c1	102.4	104.5
NC(=O)CC(=O)N=COc1ccccc1	NC(=O)C=C(O)N=COc1ccccc1	6.8	6.1
NC(=O)CC(=O)N=COc1ccccc1	N=C(O)CC(=O)N=COc1ccccc1	56.4	56.7
NC(=O)CC(=O)N=COc1ccccc1	N=C(O)C=C(O)N=COc1ccccc1	64.4	68.1
NC(=O)CC(=O)N=COc1ccccc1	NC(O)=CC(=O)N=COc1ccccc1	18.7	20.9
NCCOC(=O)C(O)C1CC1	NCCOC(O)C(=O)C1CC1	46.8	48.1
NCCOC(=O)C(O)C1CC1	NCCOC(O)C(O)=C1CC1	145.6	149.0
NCCOC(=O)C(O)C1CC1	NCCOC(O)=C(O)C1CC1	109.6	110.7